Geometry, calculated (gas phase, Å, at the energy minimum)

**ON[C@@H]1CCC[C@@H]2CC[C@H]21, C8H15NO**

Rotational constants (GHz): 1.974, 1.061, 0.734

25
C8H15NO
H 1.1622 -0.9783 -2.4298
C -1.2068 -0.8593 1.4754
H -1.1645 0.9918 2.6107
C 1.4180 1.5784 -0.7449
H 2.3893 1.1829 -0.4465
H 1.1632 -1.3610 -0.0689
O 0.6293 -2.7990 -2.0278
H -0.5980 0.9116 -1.0562
C 0.2997 -0.9588 -0.6153
C -1.0018 -1.4156 0.0561
C 0.2899 0.5455 -0.5289
H 1.4998 2.0601 -1.7165
H -1.0331 -2.5051 0.0865
C 0.7705 2.3795 0.4249
H -0.4512 -1.2920 2.1376
H -0.1021 -3.1581 -2.5333
H -1.8228 -1.0868 -0.5879
N 0.3342 -1.3880 -2.0088
H -2.1745 -1.1973 1.8481
H -1.9286 1.1440 1.0274
H 1.0175 0.5337 1.4705
H 1.4238 2.9408 1.0891
C -1.1031 0.6737 1.5687
H -0.0216 3.0297 0.0532
C 0.2105 1.0277 0.9167

**ON[C@@H]1CCC[C@H]2CC[C@H]21, C8H15NO**

Rotational constants (GHz): 1.986, 1.114, 0.807

25
C8H15NO
C -0.0422 1.0764 0.1990
H 0.6553 1.7381 -1.7371
C -1.4270 1.6143 -0.2214
H 1.9465 -0.7079 0.8695
C 0.9798 -1.1855 0.6705
H -2.2627 1.3789 0.4349
C -0.1439 -0.2136 1.0067
H 1.6184 -2.3526 -1.0384
H -1.1434 -0.8471 3.7105
H 0.9553 -0.6122 -2.7432
H 0.9051 -2.0599 1.3153
C -1.2791 0.8195 -1.5411
H -1.6996 -0.1822 -1.4528
H -1.0925 -0.7085 0.7794
N -0.2250 0.1779 2.4125
H -1.6454 1.2756 -2.4582
H 0.6877 0.5367 2.6810
C 0.2493 0.8218 -1.3047
H 2.1696 -0.0646 -1.6022
H -0.0972 -2.0052 -0.9931
C 0.8907 -1.5763 -0.8009
C 1.1200 -0.3601 -1.6928
H 0.6323 1.7703 0.7074
O -0.3483 -1.0213 3.2035
H -1.4038 2.6873 -0.4044

**ON[C@@H]1CCC[C@@H]2CCSC[C@H](C(F)(F)F)C[C@@H]21, C12H20F3NOS**

Rotational constants (GHz): 0.422, 0.300, 0.226

38
C12H20F3NOS
H -1.4088 -0.5926 -2.4698
N -1.3663 -1.4638 -1.9491
H 0.2626 1.5524 -0.0820
C 2.2819 -0.6268 2.0845
H -3.6021 -0.7077 -0.5728
C 1.8092 1.7210 -2.4016
O -2.5740 -2.1323 -2.3684
H 1.6524 -0.3300 -2.0292
H 0.5729 -1.3574 -0.2169
H -2.2341 -2.9540 -2.7273
H -1.3096 1.4832 1.5045
H 2.7744 1.4018 0.2335
F 1.7895 2.9148 -1.7883
H -2.5638 0.7095 -0.6620
C -0.2590 -0.3982 1.5105
C 1.6270 0.5790 -1.4228
H -1.5204 0.5543 2.9740
H 2.1117 -1.6178 2.5086
F 0.8427 1.7424 -3.3303
F 2.9722 1.6401 -3.0612
C -2.6883 -0.2655 -0.1782
H 1.1860 1.1895 1.7277
H -1.6494 -2.1251 -0.0337
C -2.7725 -0.0820 1.3323
H 3.0371 -0.1367 2.6985
C -0.1735 -0.5916 -0.0152
H -3.5998 0.5792 1.5921
S 3.0331 -0.9798 0.4657
C -1.4643 0.4684 1.8867
C 1.0005 0.1941 2.1380
H 0.7927 0.3592 3.1995
H -0.4152 -1.3926 1.9477
H -0.4749 0.9475 -1.5252
C 2.8212 0.5619 -0.4594
C 0.2536 0.6936 -0.7553
H 3.7417 0.6695 -1.0296
H -2.9824 -1.0493 1.7982
C -1.5041 -1.1579 -0.5236

**ON[C@@H]1CCC[C@@H]2CN[C@@H]21, C7H14N2O**

Rotational constants (GHz): 2.165, 1.091, 0.806

24
C7H14N2O
H -1.0078 -2.1091 -1.8293
C -0.3745 -1.3139 -1.4350
C 0.4507 -1.8364 -0.2656
H -0.2426 -2.1517 0.5176
N 0.3167 0.2883 1.7774
H 0.2823 -0.9976 -2.2520
O -2.0929 2.5713 -0.8455
H -1.5567 1.7593 0.8373
C -1.2259 -0.1375 -0.9719
H 1.1212 -1.6484 2.3651
H 1.5321 1.4063 0.4086
H 0.4101 1.0420 2.4460
C -0.3372 1.0338 -0.5732
H -1.8195 -0.4439 -0.1056
H 1.0287 -2.7160 -0.5528
C 1.3929 -0.7320 1.8415
N -1.0446 2.1494 0.0504
H 2.3624 -0.8043 -0.1872
C 0.7555 0.6343 0.4014
C 1.3903 -0.7726 0.3005
H 0.1467 1.4270 -1.4718
H -1.9025 3.5048 -0.9514
H 2.3319 -0.3421 2.2427
H -1.9172 0.1888 -1.7472

**ON[C@@H]1CCC[C@@H]2CN[C@H]21, C7H14N2O**

Rotational constants (GHz): 1.991, 1.079, 0.742

24
C7H14N2O
C -1.1664 -2.0344 1.0690
H -0.4325 -1.6324 -0.8865
N 2.1218 0.9170 0.8323
H -1.8870 -1.6452 1.7946
H 1.5945 -0.3797 -0.7503
H -1.3726 -3.0810 0.8582
H 2.5814 0.1606 1.3302
H 0.9787 1.9303 -1.4502
H -2.6026 -0.4762 -1.4233
C -0.8832 0.8423 -1.5811
H 3.2345 2.3459 0.2667
H -0.3947 0.2978 1.4436
C -0.9606 -1.0693 -0.1123
H -1.4201 1.6871 -2.0141
N 0.2548 -1.7373 1.4491
H -2.3659 0.5543 -0.0105
C 1.1236 0.3068 -0.0372
C 0.3164 1.3828 -0.7799
H -0.0368 2.0934 -0.0270
H -0.5086 0.2495 -2.4201
C -1.8482 -0.0420 -0.7661
O 3.1764 1.4288 -0.0074
H 0.4063 -1.6725 2.4483
C 0.0909 -0.4266 0.7741

**ON[C@@H]1CCCC[C@@H](Cn2cnc(F)n2)SC1, C10H17FN4OS**

Rotational constants (GHz): 0.658, 0.225, 0.198

34
C10H17FN4OS
H -1.3487 0.3948 -1.4437
H 4.0393 2.5614 -1.7903
O 3.3055 2.5568 -1.1727
C -0.7452 -1.9638 -0.6925
N 2.1724 2.3931 -2.0425
N -0.8672 0.1990 4.7658
F -2.8357 1.3889 4.5128
H 0.7302 0.8448 -3.6177
H -0.2408 -2.9158 -0.5047
C 1.0456 1.2118 -0.1629
H 2.1563 0.3607 -1.7806
N -2.2041 -0.1682 2.9690
H 1.5896 3.1959 -1.8196
H -0.1814 2.0425 -2.7274
C -0.3314 -0.7329 3.9910
H -1.2488 -0.2134 0.4852
C 0.2973 1.0615 -2.6402
C -1.9843 0.4887 4.0851
H 0.0608 1.6592 -0.0145
N -1.1102 -0.9744 2.9305
C -0.8923 -1.8388 1.7954
C -0.2241 -1.3730 -1.9973
H 0.6012 -1.2418 4.1595
H 0.8638 -1.3431 -1.9409
H -0.4676 -2.0552 -2.8123
H -0.0830 -2.5230 2.0531
H -1.4830 -0.0127 -3.1224
C 1.4521 1.1813 -1.6436
S 1.1096 -0.3739 0.7185
C -0.7736 0.0308 -2.2955
H -1.7997 -2.4217 1.6391
C -0.5619 -1.0585 0.5256
H 1.7736 1.8209 0.3706
H -1.8145 -2.1820 -0.7802